**Reaction energies (calculated, gas phase, 298.15 K, ±3 kJ/mol)**

| reaction | heat of reaction (kJ/mol) | ΔG (kJ/mol) | log10 K |
| --- | --- | --- | --- |
| Nc1ccccc1N + nitric acid, O[N+](=O)[O-] = Nc1ccc([N+](=O)[O-])cc1N + water, O | -137.2 | -133.2 | 23.3 |
| Nc1ccccc1N + chlorine, ClCl = Nc1ccc(Cl)cc1N + hydrogen chloride, Cl | -123.3 | -123.3 | 21.6 |
| Nc1ccccc1N + chlorine, ClCl = Nc1cccc(Cl)c1N + hydrogen chloride, Cl | -128.9 | -128.0 | 22.4 |
| Nc1ccccc1N + nitric acid, O[N+](=O)[O-] = Nc1cccc([N+](=O)[O-])c1N + water, O | -134.4 | -128.7 | 22.5 |